Computed electron affinities of radicals (isolated molecules, 298.15 K, machine-learned potential, ±0.4 kcal/mol):

radical: anion, electron affinity (kcal/mol)
- CO[CH]C#N: CO[CH-]C#N, 26.0